Computed bond lengths and angles of C=Cc1cccc(/C=C/CS)c1 (gas phase, atoms numbered as in the SMILES, hydrogens last):

bond,length (Å)
C1=C2,1.336
C2-C3,1.469
C3:C4,1.401
C4:C5,1.385
C5:C6,1.392
C6:C7,1.395
C7-C8,1.467
C8=C9,1.338
C9-C10,1.488
C10-S11,1.823
C7:C12,1.399
C12:C3,1.393

angle,value (degrees)
C1-C2-C3,126.6
C2-C3-C4,122.8
C2-C3-C12,118.6
C4-C3-C12,118.6
C3-C4-C5,120.3
C4-C5-C6,120.4
C5-C6-C7,120.6
C6-C7-C8,119.1
C6-C7-C12,118.3
C8-C7-C12,122.6
C7-C8-C9,126.3
C8-C9-C10,122.9
C9-C10-S11,112.0
C7-C12-C3,121.8